**Geometry and vibrations of N/C=C/C=C/c1ccc([N+](=O)[O-])cc1, C10H10N2O2, calculated (isolated molecules, Å, at the energy minimum)**

24
N/C=C/C=C/c1ccc([N+](=O)[O-])cc1 C10H10N2O2
N -4.6837 -2.0317 1.9803
C -3.6788 -1.1886 1.5562
C -2.4624 -1.5766 1.1259
C -1.4912 -0.6439 0.6224
C -0.2603 -0.9938 0.1966
C 0.7625 -0.0883 -0.3122
C 0.5468 1.2869 -0.4946
C 1.5482 2.1116 -0.9742
C 2.7849 1.5573 -1.2791
N 3.8472 2.4256 -1.7860
O 3.5944 3.6152 -1.9202
O 4.9267 1.9120 -2.0455
C 3.0389 0.2050 -1.1193
C 2.0235 -0.6065 -0.6381
H -4.4073 -2.9667 2.2244
H -5.3657 -1.6404 2.6036
H -3.9529 -0.1411 1.5284
H -2.1913 -2.6267 1.1505
H -1.7925 0.3982 0.6033
H 0.0205 -2.0414 0.2358
H -0.4156 1.7192 -0.2645
H 1.3895 3.1686 -1.1175
H 4.0109 -0.1896 -1.3685
H 2.2077 -1.6643 -0.5075

Vibrational wavenumbers, cm⁻¹: 27, 57, 65, 79, 108, 190, 202, 240, 290, 296, 344, 417, 418, 435, 444, 508, 530, 572, 590, 642, 680, 698, 763, 825, 837, 841, 859, 878, 886, 942, 983, 993, 1007, 1030, 1063, 1124, 1134, 1198, 1208, 1220, 1247, 1301, 1327, 1343, 1346, 1378, 1387, 1397, 1447, 1534, 1576, 1638, 1642, 1654, 1673, 1710, 3144, 3146, 3154, 3175, 3186, 3204, 3234, 3235, 3587, 3703
Zero-point energy: 490.4 kJ/mol
Entropy at 298.15 K (vibrations below 60 cm^-1 counted as 60): 474.7 J/(mol K)
Rotational constants (GHz): 3.141, 0.212, 0.199